# Calculated conformers (gas phase, atoms numbered as in the SMILES, hydrogens last, ±0.004 eV)

## C=C[C@H](CC#N)S/C=C/CO

conformer,shape,energy above the lowest (eV)
1,C1-C2-C3-C4 -124°; C2-C3-C4-C5 64°; C2-C3-S7-C8 -62°; C3-S7-C8-C9 -149°; C8-C9-C10-O11 -124°,0.000
2,C1-C2-C3-C4 9°; C2-C3-C4-C5 64°; C2-C3-S7-C8 62°; C3-S7-C8-C9 144°; C8-C9-C10-O11 126°,0.003
3,C1-C2-C3-C4 -117°; C2-C3-C4-C5 -50°; C2-C3-S7-C8 72°; C3-S7-C8-C9 -85°; C8-C9-C10-O11 -108°; hydrogen bond O11-H···N6 2.16 Å,0.007
4,C1-C2-C3-C4 -125°; C2-C3-C4-C5 169°; C2-C3-S7-C8 178°; C3-S7-C8-C9 86°; C8-C9-C10-O11 6°; hydrogen bond O11-H···N6 2.20 Å,0.015
5,C1-C2-C3-C4 -125°; C2-C3-C4-C5 -56°; C2-C3-S7-C8 -64°; C3-S7-C8-C9 -147°; C8-C9-C10-O11 -123°,0.024

## CC(F)(F)c1ncn(C(=O)O)n1

conformer,shape,energy above the lowest (eV)
1,C1-C2-C5-N6 -47°; C7-N8-C9-O10 0°; N8-C9-O11-H17 0°; hydrogen bond O11-H···N12 2.02 Å,0.000
2,C1-C2-C5-N6 -51°; C7-N8-C9-O10 0°; N8-C9-O11-H17 -180°,0.121
3,C1-C2-C5-N6 0°; C7-N8-C9-O10 0°; N8-C9-O11-H17 -180°,0.143
4,C1-C2-C5-N6 0°; C7-N8-C9-O10 -179°; N8-C9-O11-H17 -180°,0.200
5,C1-C2-C5-N6 106°; C7-N8-C9-O10 180°; N8-C9-O11-H17 180°,0.215

## CCOc1ccc(N(C)C(=O)c2[nH]cc(F)c2C)c(CN)n1

conformer,shape,energy above the lowest (eV)
1,C1-C2-O3-C4 180°; C2-O3-C4-C5 -179°; C6-C7-N8-C9 -107°; C7-N8-C10-O11 -149°; N8-C10-C12-N13 -160°,0.000
2,C1-C2-O3-C4 -82°; C2-O3-C4-C5 178°; C6-C7-N8-C9 -107°; C7-N8-C10-O11 -149°; N8-C10-C12-N13 -159°,0.020
3,C1-C2-O3-C4 -180°; C2-O3-C4-C5 -180°; C6-C7-N8-C9 81°; C7-N8-C10-O11 -158°; N8-C10-C12-N13 19°,0.038
4,C1-C2-O3-C4 -180°; C2-O3-C4-C5 179°; C6-C7-N8-C9 -78°; C7-N8-C10-O11 156°; N8-C10-C12-N13 -18°,0.091
5,C1-C2-O3-C4 -82°; C2-O3-C4-C5 178°; C6-C7-N8-C9 -72°; C7-N8-C10-O11 155°; N8-C10-C12-N13 160°,0.107

## FC(F)(F)[C@H]1O[C@H]1S

conformer,shape,energy above the lowest (eV)
1,F1-C2-C5-O6 -162°; O6-C7-S8-H11 -109°,0.000
2,F1-C2-C5-O6 -153°; O6-C7-S8-H11 51°,0.003

## O=C1O[C@H](CO)C[C@@H]1Cl

conformer,shape,energy above the lowest (eV)
1,O3-C4-C5-O6 -62°; C4-C5-O6-H13 66°,0.000
2,O3-C4-C5-O6 64°; C4-C5-O6-H13 -61°,0.022
3,O3-C4-C5-O6 180°; C4-C5-O6-H13 -177°,0.081
4,O3-C4-C5-O6 177°; C4-C5-O6-H13 -82°,0.094

## O=C1[C@@H](C(F)(F)F)CC[C@H]1c1ccncc1

conformer,shape,energy above the lowest (eV)
1,C2-C3-C4-F5 175°; C9-C10-C11-C12 -113°,0.000
2,C2-C3-C4-F5 -66°; C9-C10-C11-C12 3°,0.019
3,C2-C3-C4-F5 -63°; C9-C10-C11-C12 180°,0.023
4,C2-C3-C4-F5 -66°; C9-C10-C11-C12 -66°,0.033